Computed electron affinities of radicals (gas phase, 298.15 K, machine-learned potential, ±1.9 kJ/mol):

radical,anion,electron affinity (kJ/mol)
[C]#Cc1cncc(O)n1,[C-]#Cc1cncc(O)n1,354.0
C#Cc1cncc([O])n1,C#Cc1cncc([O-])n1,313.1
C=CCC([NH])=NO,C=CCC([NH-])=NO,180.6
C=CCC(N)=N[O],C=CCC(N)=N[O-],156.5